## Bonds broken and formed (computed, gas phase, 298.15 K, bond dissociation enthalpies in kcal/mol, machine-learned potential, ±0.5 kcal/mol)

C#Cc1c[nH]c(Br)n1 + BrBr (bromine) -> Brc1c[nH]c(Br)n1 + C#CBr (bromoacetylene); broken C-C in C#Cc1c[nH]c(Br)n1 144.3, Br-Br in BrBr (bromine) 46.0; formed C-Br in Brc1c[nH]c(Br)n1 84.9, C-Br in C#CBr (bromoacetylene) 95.3; ΔH 190.3 - 180.2 = 10.1 kcal/mol